A relaxed molecule: calculated positions (Å); atoms in no particular order

Positions:
H1 -1.760 2.598 -3.668
C2 0.819 0.524 0.025
H3 -3.422 1.512 1.178
H4 -3.131 0.149 -0.038
H5 -1.140 2.312 0.843
C6 0.756 -2.508 -0.304
H7 0.313 -3.490 -0.458
H8 4.133 -0.433 2.041
H9 -2.582 2.311 -2.122
C10 -1.824 1.937 -2.808
H11 0.666 -1.956 -1.241
H12 -0.980 -1.611 0.605
C13 0.725 -0.434 1.209
C14 -0.528 0.812 -0.633
H15 0.076 0.027 1.963
C16 -2.750 1.013 0.493
H17 -2.092 0.938 -3.147
H18 1.246 1.472 0.365
H19 -0.953 -0.104 -1.049
H20 3.350 0.450 0.626
C21 0.072 -1.779 0.844
C22 2.054 -0.673 1.868
H23 0.083 -2.412 1.734
H24 1.500 0.127 -0.730
C25 -1.501 1.440 0.308
S26 -0.201 1.933 -2.033
H27 2.017 -1.317 2.743
C28 3.237 -0.193 1.487
H29 1.818 -2.644 -0.103

Bonds of each atom but hydrogen, with their lengths:
C2: C13 1.526, C14 1.527, H18 1.094, H24 1.092
C6: H7 1.088, H11 1.091, C21 1.522, H29 1.089
C10: H1 1.087, H9 1.089, H17 1.088, S26 1.799
C13: C2 1.526, H15 1.096, C21 1.539, C22 1.503
C14: C2 1.527, H19 1.092, C25 1.492, S26 1.823
C16: H3 1.082, H4 1.083, C25 1.333
C21: C6 1.522, H12 1.092, C13 1.539, H23 1.092
C22: C13 1.503, H27 1.087, C28 1.332
C25: H5 1.085, C14 1.492, C16 1.333
S26: C10 1.799, C14 1.823
C28: H8 1.080, H20 1.081, C22 1.332

Double bonds: C16=C25, C22=C28

SMILES: C=C[C@H](CC)C[C@@H](C=C)SC

Atoms in the order of the SMILES: C28, C22, C13, C21, C6, C2, C14, C25, C16, S26, C10